Geometry (calculated, gas phase, Å, at the energy minimum)

**C=C[C@H](OC/C=C\N)c1ccc(OC)cc1, C13H17NO2**

Rotational constants (GHz): 1.096, 0.255, 0.236

33
C=C[C@H](OC/C=C\N)c1ccc(OC)cc1
H 1.941 2.369 -1.368
C -0.324 0.224 2.682
C -1.689 -0.050 2.682
C 1.140 -2.873 -1.761
C 0.409 0.056 1.509
O -2.498 0.077 3.768
H 1.994 -0.079 -4.725
H -1.120 -0.131 5.307
H 1.671 -3.811 -1.694
H -1.478 1.545 4.820
N 1.949 0.548 -3.943
C -0.197 -0.372 0.335
C -2.310 -0.480 1.509
H 1.468 0.278 1.506
H 0.177 0.564 3.575
C 0.322 1.802 -2.663
H -3.372 -0.679 1.528
H -0.604 2.357 -2.690
H 2.313 0.159 -3.086
H 2.059 -2.010 -0.077
H 0.420 2.028 -0.538
C 0.763 1.246 -3.802
C 0.613 -0.586 -0.923
O 1.607 0.420 -1.090
C 1.066 1.718 -1.363
C -1.568 -0.634 0.351
H 0.194 1.367 -4.715
C -1.900 0.548 4.959
H -0.063 -0.580 -1.785
H 0.425 -2.760 -2.566
C 1.345 -1.893 -0.884
H -2.695 0.592 5.696
H -2.059 -0.961 -0.557

**C=C[C@H](OC/C=C/NC(C)=O)C(C)=O, C10H15NO3**

Rotational constants (GHz): 1.225, 0.285, 0.274

29
C=C[C@H](OC/C=C/NC(C)=O)C(C)=O
C 0.761 -0.019 2.609
H -1.198 0.137 -2.053
H 0.889 1.115 -2.994
H 0.970 0.478 3.546
H 1.557 -0.060 1.878
H 2.904 3.312 -3.653
H -2.287 -4.263 2.104
C -0.931 0.653 -1.137
O 2.620 2.694 -0.892
O -1.954 -0.819 0.504
H 0.508 1.858 -0.147
H -2.876 0.785 -0.255
N 1.105 1.517 -2.099
H 0.088 -1.210 0.398
C -2.327 -3.237 1.755
C -0.753 -1.293 1.090
H -2.974 -3.156 0.883
H -1.224 -0.511 3.098
H 4.157 2.298 -2.942
O 0.006 -3.526 1.339
C -0.944 -2.780 1.385
C -1.858 0.523 0.026
C 2.285 2.207 -1.952
C 0.203 1.353 -1.054
H -1.537 1.190 0.831
C 3.105 2.338 -3.208
H -2.750 -2.585 2.519
C -0.428 -0.566 2.364
H 2.881 1.567 -3.942

**C=C[C@H](OC/C=C\NC(C)=O)C(C)=O, C10H15NO3**

Rotational constants (GHz): 1.081, 0.380, 0.329

29
C=C[C@H](OC/C=C\NC(C)=O)C(C)=O
O -1.281 0.256 0.625
C 0.370 -0.367 3.732
C 2.533 1.163 -0.299
C -1.587 0.188 -0.546
H -0.552 -2.404 -1.188
H 3.438 1.437 -0.818
H -1.587 -3.135 -3.284
H -3.656 0.574 -0.205
H -3.301 -0.207 -1.773
C -0.565 -0.257 -1.603
H -0.703 0.369 -2.496
H -0.508 -0.217 3.109
O 0.746 -0.183 -1.119
H -2.926 1.495 -1.536
C 1.239 1.160 -1.043
H 0.491 -1.432 3.926
H 0.637 0.243 1.288
H -1.675 -1.382 -3.862
H 3.541 0.829 1.541
H 1.364 1.552 -2.056
C -1.399 -2.089 -3.090
C 2.612 0.818 0.991
C 1.634 0.143 3.087
H 0.500 1.783 -0.526
O 2.672 0.288 3.703
H 0.243 0.133 4.688
C -0.841 -1.691 -1.950
N 1.524 0.411 1.745
C -2.964 0.523 -1.040